Bonds broken and formed (computed, isolated molecules, 298.15 K, bond dissociation enthalpies in kJ/mol, ±1.9 kJ/mol)

FCC1C=CC1 + F -> FC(F)C1C=CC1 + [H][H]; broken C-H in FCC1C=CC1 414.4, F-H in F 570.3; formed C-F in FC(F)C1C=CC1 506.5, H-H in [H][H] 435.4; ΔH 984.7 - 941.9 = 42.8 kJ/mol

N#CCC1=CCC1 + N -> NC1=CCC1 + CC#N; broken C-C in N#CCC1=CCC1 402.9, N-H in N 448.6; formed C-N in NC1=CCC1 443.3, C-H in CC#N 403.1; ΔH 851.5 - 846.4 = 5.1 kJ/mol